**Bonds broken and formed, calculated (gas phase, 298.15 K, bond dissociation enthalpies in kJ/mol, ±3 kJ/mol)**

COc1cc2cccc(C3CC3)c2[nH]1 + chloromethane, CCl -> methane, C + COc1cc2cc(Cl)cc(C3CC3)c2[nH]1
Broken: H-C in COc1cc2cccc(C3CC3)c2[nH]1 471.7, C-Cl in chloromethane, CCl 349.7
Formed: H-C in methane, C 438.0, C-Cl in COc1cc2cc(Cl)cc(C3CC3)c2[nH]1 407.7
ΔH = 821.4 - 845.7 = -24.3 kJ/mol

COc1cc2cccc(F)c2[nH]1 + water, O -> methanol, CO + Oc1cc2cccc(F)c2[nH]1
Broken: C-O in COc1cc2cccc(F)c2[nH]1 206.7, O-H in water, O 496.4
Formed: C-O in methanol, CO 384.1, O-H in Oc1cc2cccc(F)c2[nH]1 294.8
ΔH = 703.1 - 678.9 = 24.2 kJ/mol

COc1cc2cccc(N(C)C)c2[nH]1 + chloromethane, CCl -> trimethylamine, CN(C)C + COc1cc2cccc(Cl)c2[nH]1
Broken: N-C in COc1cc2cccc(N(C)C)c2[nH]1 398.1, C-Cl in chloromethane, CCl 349.7
Formed: N-C in trimethylamine, CN(C)C 329.9, C-Cl in COc1cc2cccc(Cl)c2[nH]1 413.7
ΔH = 747.8 - 743.6 = 4.2 kJ/mol

COc1cc2cccc(NC(C)=O)c2[nH]1 + hydrogen chloride, Cl -> chloromethane, CCl + COc1cc2cccc(NC=O)c2[nH]1
Broken: C-C in COc1cc2cccc(NC(C)=O)c2[nH]1 374.1, Cl-H in hydrogen chloride, Cl 431.1
Formed: C-Cl in chloromethane, CCl 349.7, C-H in COc1cc2cccc(NC=O)c2[nH]1 398.2
ΔH = 805.2 - 747.9 = 57.3 kJ/mol